Computed bond dissociation enthalpies (isolated molecules, 298.15 K, some bonds left out, from a machine-learned potential, ±0.5 kcal/mol)

OB(O)c1cccc(CCl)c1:

bond: radicals formed, bond dissociation enthalpy (kcal/mol)
C-Cl: [CH2]c1cccc(B(O)O)c1 + [Cl] (chlorine atom), 71.7
C-H: OB(O)c1cccc([CH]Cl)c1 + [H] (hydrogen atom), 86.3
C-C: OB(O)c1c[c]ccc1 + [CH2]Cl, 100.5
C-H: OB(O)c1[c]ccc(CCl)c1 + [H] (hydrogen atom), 110.6
C-H: OB(O)c1[c]c(CCl)ccc1 + [H] (hydrogen atom), 110.7
C-H: OB(O)c1c[c]cc(CCl)c1 + [H] (hydrogen atom), 112.7
C-H: OB(O)c1cc[c]c(CCl)c1 + [H] (hydrogen atom), 112.9
O-H: [O]B(O)c1cccc(CCl)c1 + [H] (hydrogen atom), 115.2
C-B: O[B]O + ClCc1c[c]ccc1, 117.5
B-O: [OH] (hydroxyl radical) + O[B]c1cccc(CCl)c1, 148.4

C=CC(OCC=CC1CC1)C(C)=O:

C-C: C=C[CH]OCC=CC1CC1 + C[C]=O (acetyl radical), 64.5
C-O: C=C[CH]C(C)=O + [O]CC=CC1CC1, 68.2
C-O: C=CC([O])C(C)=O + [CH2]C=CC1CC1, 69.5
C-H: C=C[C](OCC=CC1CC1)C(C)=O + [H] (hydrogen atom), 76.0
C-H: C=CC(O[CH]C=CC1CC1)C(C)=O + [H] (hydrogen atom), 81.7
C-C: C=CC([C]=O)OCC=CC1CC1 + [CH3] (methyl radical), 85.1
C-C: [CH]=C (vinyl radical) + CC(=O)[CH]OCC=CC1CC1, 87.5
C-H: [CH2]C(=O)C(C=C)OCC=CC1CC1 + [H] (hydrogen atom), 95.7
C-H: C=CC(OCC=C[C]1CC1)C(C)=O + [H] (hydrogen atom), 96.4
C-C: [CH2]OC(C=C)C(C)=O + [CH]=CC1CC1, 99.1
C-H: C=CC(OCC=[C]C1CC1)C(C)=O + [H] (hydrogen atom), 107.2
C-H: C=CC(OCC=CC1[CH]C1)C(C)=O + [H] (hydrogen atom), 109.1
C-H: C=CC(OC[C]=CC1CC1)C(C)=O + [H] (hydrogen atom), 109.5
C-H: [CH]=CC(OCC=CC1CC1)C(C)=O + [H] (hydrogen atom), 111.7
C-C: [CH]=CCOC(C=C)C(C)=O + [CH]1CC1, 112.7